Dissociation curves, computed (gas phase, molecules kept rigid in the shapes that they have in contact, zero with the same shapes far apart, ±0.1 kcal/mol)

C/C=C/CS and chloromethane (CCl), S···Cl

distance (Å): energy (kcal/mol)
- 3.45: -2.8
- 3.65: -3.8
- 3.85: -4.0
- 4.05: -3.8
- 4.25: -3.5
- 4.55: -2.9
- 4.85: -2.3
- 5.35: -1.5
- 5.85: -1.0
- 6.85: -0.4
- 7.85: -0.2
- 9.85: 0.0

NC[P@@H]S and acetone (CC(C)=O), P···C

- 3.09: -3.1
- 3.29: -5.0
- 3.49: -5.5
- 3.69: -5.2
- 3.89: -4.6
- 4.19: -3.6
- 4.49: -2.7
- 4.99: -1.6
- 5.49: -1.0
- 6.49: -0.4
- 7.49: -0.2
- 9.49: -0.1

NC(=O)[C@@H]1C=N1 and chlorobenzene (Clc1ccccc1), C···C

- 2.90: -3.1
- 3.10: -5.6
- 3.30: -6.1
- 3.50: -5.8
- 3.70: -5.2
- 4.00: -4.1
- 4.30: -3.2
- 4.80: -2.1
- 5.30: -1.4
- 6.30: -0.7
- 7.30: -0.4
- 9.30: -0.1

ethylene oxide (C1CO1) and acrolein (C=CC=O), O···C

- 3.04: -2.0
- 3.24: -3.1
- 3.44: -3.4
- 3.64: -3.3
- 3.84: -2.9
- 4.14: -2.4
- 4.44: -1.9
- 4.94: -1.3
- 5.44: -0.9
- 6.44: -0.5
- 7.44: -0.3
- 9.44: -0.1